A relaxed molecule, calculated positions (Å). Atoms in the order of the SMILES, hydrogens last

C=CCOCOCCl:

atom x y z
C1 -2.29 1.63 0.37
C2 -1.90 0.79 -0.59
C3 -1.17 -0.48 -0.32
O4 0.09 -0.52 -1.00
C5 1.04 0.33 -0.45
O6 1.51 -0.14 0.81
C7 2.17 -1.35 0.74
Cl8 3.82 -1.19 0.01
H9 -2.83 2.53 0.14
H10 -2.08 1.42 1.41
H11 -2.11 1.01 -1.63
H12 -1.02 -0.62 0.75
H13 -1.72 -1.34 -0.71
H14 0.64 1.32 -0.24
H15 1.87 0.37 -1.16
H16 2.32 -1.71 1.75
H17 1.65 -2.07 0.12